Conformers, computed (isolated molecules, atoms numbered as in the SMILES, hydrogens last, ±0.4 kJ/mol)

**C(/Oc1ccccc1)=C(/c1ccccc1)C1CC1**

conformer: shape | relative energy (kJ/mol)
1: C9-C1-O2-C3 -153°; C1-O2-C3-C4 24°; C1-C9-C10-C11 -147°; C1-C9-C16-C17 89° | 0.00
2: C9-C1-O2-C3 154°; C1-O2-C3-C4 -27°; C1-C9-C10-C11 -25°; C1-C9-C16-C17 44° | 0.53
3: C9-C1-O2-C3 -149°; C1-O2-C3-C4 29°; C1-C9-C10-C11 157°; C1-C9-C16-C17 41° | 1.08
4: C9-C1-O2-C3 61°; C1-O2-C3-C4 15°; C1-C9-C10-C11 -143°; C1-C9-C16-C17 19° | 6.45

**C(/Oc1ccccc1)=C(\c1ccccc1)C1CC1**

1: C9-C1-O2-C3 153°; C1-O2-C3-C4 -29°; C1-C9-C10-C11 145°; C1-C9-C16-C17 135° | 0.00
2: C9-C1-O2-C3 155°; C1-O2-C3-C4 -28°; C1-C9-C10-C11 33°; C1-C9-C16-C17 -131° | 0.06
3: C9-C1-O2-C3 151°; C1-O2-C3-C4 155°; C1-C9-C10-C11 127°; C1-C9-C16-C17 176° | 0.13
4: C9-C1-O2-C3 -155°; C1-O2-C3-C4 -154°; C1-C9-C10-C11 144°; C1-C9-C16-C17 134° | 0.27
5: C9-C1-O2-C3 150°; C1-O2-C3-C4 153°; C1-C9-C10-C11 -37°; C1-C9-C16-C17 143° | 0.38

**C=C(C)CO/C=C/[SiH3]**

1: C1-C2-C4-O5 124°; C2-C4-O5-C6 178°; C4-O5-C6-C7 0° | 0.00
2: C1-C2-C4-O5 6°; C2-C4-O5-C6 82°; C4-O5-C6-C7 -5° | 2.79
3: C1-C2-C4-O5 126°; C2-C4-O5-C6 -68°; C4-O5-C6-C7 176° | 5.10
4: C1-C2-C4-O5 3°; C2-C4-O5-C6 79°; C4-O5-C6-C7 -177° | 6.17

**O=C(O)CC/C(O)=C/c1ccco1**

1: O1-C2-O3-H14 0°; O1-C2-C4-C5 19°; C2-C4-C5-C6 75°; C4-C5-C6-O7 69°; C5-C6-O7-H19 -179° | 0.00
2: O1-C2-O3-H14 0°; O1-C2-C4-C5 2°; C2-C4-C5-C6 -180°; C4-C5-C6-O7 -61°; C5-C6-O7-H19 180° | 0.33
3: O1-C2-O3-H14 2°; O1-C2-C4-C5 11°; C2-C4-C5-C6 -78°; C4-C5-C6-O7 68°; C5-C6-O7-H19 -4°; hydrogen bond O7-H···O1 1.84 Å | 2.05
4: O1-C2-O3-H14 1°; O1-C2-C4-C5 -132°; C2-C4-C5-C6 65°; C4-C5-C6-O7 -177°; C5-C6-O7-H19 -179° | 4.24
5: O1-C2-O3-H14 -1°; O1-C2-C4-C5 -36°; C2-C4-C5-C6 -71°; C4-C5-C6-O7 177°; C5-C6-O7-H19 -180° | 4.57

**O=C(O)CC/C(O)=C\c1ccco1**

1: O1-C2-O3-H14 1°; O1-C2-C4-C5 1°; C2-C4-C5-C6 -71°; C4-C5-C6-O7 88°; C5-C6-O7-H19 -23°; hydrogen bond O7-H···O1 1.90 Å | 0.00
2: O1-C2-O3-H14 2°; O1-C2-C4-C5 16°; C2-C4-C5-C6 -82°; C4-C5-C6-O7 60°; C5-C6-O7-H19 4°; hydrogen bond O7-H···O1 1.84 Å | 7.31
3: O1-C2-O3-H14 0°; O1-C2-C4-C5 -1°; C2-C4-C5-C6 -177°; C4-C5-C6-O7 85°; C5-C6-O7-H19 -176° | 11.51
4: O1-C2-O3-H14 -1°; O1-C2-C4-C5 -153°; C2-C4-C5-C6 63°; C4-C5-C6-O7 -90°; C5-C6-O7-H19 14° | 14.82

**C#Cc1nc(OC)n(/C(F)=C/C#Cc2cncnn2)n1**

1: N4-C5-O6-C7 0°; C5-N8-C9-F10 12° | 0.00
2: N4-C5-O6-C7 0°; C5-N8-C9-F10 -12° | 0.74
3: N4-C5-O6-C7 3°; C5-N8-C9-F10 151° | 2.46
4: N4-C5-O6-C7 0°; C5-N8-C9-F10 -179° | 3.24